Relaxed molecules: calculated positions (nm); atoms in no particular order

{"atoms": ["C", "C", "O", "H", "H", "H", "N", "O", "H", "H", "H", "H", "C", "C", "C", "N", "O", "H"],
 "positions": [[-0.0462, 0.0458, 0.0167], [-0.0325, 0.081, 0.1641], [0.2988, 0.0453, 0.0785], [-0.2508, -0.147, -0.1625], [0.2083, -0.0889, -0.157], [-0.0452, 0.1373, -0.0433], [-0.171, -0.0925, -0.1354], [0.1092, 0.101, 0.1847], [-0.0668, -0.0006, 0.2275], [-0.0832, 0.1723, 0.1928], [-0.0857, -0.0948, -0.1893], [0.147, 0.0591, -0.1797], [0.0835, -0.0296, -0.0088], [-0.1732, -0.0303, -0.0154], [0.1795, 0.0408, 0.0867], [0.1235, -0.0343, -0.1479], [-0.268, -0.0322, 0.0609], [0.073, -0.1324, 0.0274]]}

Bonds of each atom but hydrogen, with their lengths:
C1: C2 0.1522, H6 0.1094, C13 0.1522, C14 0.1515
C2: C1 0.1522, O8 0.1446, H9 0.1089, H10 0.1083
O3: C15 0.1197
N7: H4 0.1004, H11 0.1009, C14 0.1352
O8: C2 0.1446, C15 0.1348
C13: C1 0.1522, C15 0.1526, N16 0.1448, H18 0.1095
C14: C1 0.1515, N7 0.1352, O17 0.1217
C15: O3 0.1197, O8 0.1348, C13 0.1526
N16: H5 0.1013, H12 0.1014, C13 0.1448
O17: C14 0.1217

Double bonds: O3=C15, C14=O17

SMILES: NC(=O)[C@H]1COC(=O)[C@@H]1N

Atoms in the order of the SMILES: N7, C14, O17, C1, C2, O8, C15, O3, C13, N16

---

{"atoms": ["C", "C", "H", "S", "H", "H", "N", "H", "C", "H", "N", "C", "C", "H", "O", "N", "H"],
 "positions": [[0.0154, -0.1392, 0.1922], [0.0788, -0.1239, -0.0533], [-0.0653, 0.3901, -0.0628], [0.16, -0.2653, -0.0842], [0.0657, -0.2992, 0.3009], [0.103, -0.0616, -0.2434], [0.0627, -0.0336, -0.1556], [-0.1615, 0.3548, -0.2066], [-0.0593, 0.1892, -0.1279], [-0.0222, 0.0083, 0.0614], [0.0233, -0.082, 0.0628], [-0.1295, 0.316, -0.11], [-0.0011, 0.0849, -0.1445], [0.1177, -0.3064, 0.1324], [-0.0421, -0.0751, 0.2777], [0.0724, -0.2591, 0.2093], [-0.2179, 0.3022, -0.0482]]}

Bonds of each atom but hydrogen, with their lengths:
C1: N11 0.1417, O15 0.1213, N16 0.1339
C2: S4 0.1660, N7 0.1374, N11 0.1353
S4: C2 0.1660
N7: C2 0.1374, H6 0.1006, C13 0.1350
C9: C12 0.1460, C13 0.1206
N11: C1 0.1417, C2 0.1353, H10 0.1011
C12: H3 0.1088, H8 0.1089, C9 0.1460, H17 0.1087
C13: N7 0.1350, C9 0.1206
O15: C1 0.1213
N16: C1 0.1339, H5 0.1002, H14 0.1010

Double bonds: C1=O15, C2=S4
Triple bond: C9#C13

SMILES: CC#CNC(=S)NC(N)=O

Atoms in the order of the SMILES: C12, C9, C13, N7, C2, S4, N11, C1, N16, O15